## Vibrations, calculated (gas phase, harmonic)

### C=C[C@]12C[C@@]1(CN)CCC[C@@H]2C(F)F, C11H17F2N

Harmonic vibrations (cm^-1): 36, 73, 93, 111, 131, 171, 214, 223, 258, 291, 299, 319, 328, 364, 375, 410, 430, 495, 544, 565, 598, 650, 720, 725, 742, 840, 855, 874, 885, 920, 941, 947, 956, 961, 976, 1018, 1043, 1057, 1076, 1089, 1099, 1108, 1116, 1153, 1163, 1191, 1208, 1213, 1250, 1294, 1302, 1326, 1330, 1346, 1365, 1377, 1386, 1396, 1404, 1416, 1422, 1427, 1457, 1487, 1492, 1494, 1504, 1514, 1662, 1683, 3013, 3023, 3033, 3040, 3045, 3056, 3087, 3100, 3104, 3117, 3132, 3142, 3152, 3218, 3239, 3505, 3591
Zero-point energy: 704.5 kJ/mol
Entropy at 298.15 K (vibrations below 60 cm^-1 counted as 60): 481.3 J/(mol K)
Rotational constants (GHz): 0.901, 0.583, 0.472

### C=C[C@]12C[C@H]1[C@H](CN)[C@](NC)(OC(F)(F)F)C2, C11H17F3N2O

Harmonic vibrations (cm^-1): 32, 55, 70, 78, 96, 116, 129, 167, 171, 202, 233, 252, 283, 286, 302, 321, 337, 354, 380, 420, 457, 465, 502, 550, 569, 618, 633, 677, 684, 735, 740, 759, 782, 820, 850, 875, 919, 925, 935, 955, 966, 991, 1011, 1020, 1040, 1060, 1074, 1081, 1097, 1119, 1131, 1159, 1162, 1174, 1188, 1200, 1228, 1242, 1252, 1265, 1284, 1309, 1317, 1334, 1343, 1360, 1392, 1422, 1434, 1464, 1469, 1482, 1497, 1504, 1506, 1512, 1543, 1658, 1690, 2988, 3027, 3056, 3072, 3088, 3108, 3112, 3130, 3145, 3149, 3154, 3173, 3242, 3245, 3520, 3563, 3607
Zero-point energy: 736.3 kJ/mol
Entropy at 298.15 K (vibrations below 60 cm^-1 counted as 60): 547.0 J/(mol K)
Rotational constants (GHz): 0.667, 0.349, 0.316

### C=C[C@]12C[C@H]1[C@@H](CN)[C@](NC)(OC(F)(F)F)C2, C11H17F3N2O

Harmonic vibrations (cm^-1): 37, 50, 65, 82, 101, 113, 139, 153, 169, 191, 224, 238, 268, 273, 299, 328, 343, 357, 398, 445, 469, 483, 512, 528, 570, 586, 627, 677, 684, 699, 745, 756, 804, 849, 886, 894, 917, 935, 941, 958, 972, 986, 999, 1015, 1043, 1055, 1069, 1078, 1095, 1107, 1130, 1150, 1159, 1162, 1195, 1213, 1231, 1255, 1260, 1281, 1295, 1307, 1327, 1340, 1354, 1361, 1388, 1419, 1439, 1462, 1464, 1491, 1497, 1512, 1522, 1527, 1568, 1656, 1690, 2997, 3026, 3056, 3080, 3094, 3105, 3134, 3134, 3140, 3151, 3154, 3183, 3238, 3240, 3475, 3505, 3594
Zero-point energy: 736.7 kJ/mol
Entropy at 298.15 K (vibrations below 60 cm^-1 counted as 60): 547.9 J/(mol K)
Rotational constants (GHz): 0.568, 0.412, 0.330

### C=C[C@]12CC[C@@H](C(F)F)[C@H](F)[C@H]1O[C@H](C[Si](C)(C)C)C2, C15H25F3OSi

Harmonic vibrations (cm^-1): 22, 29, 51, 62, 70, 80, 98, 124, 149, 151, 154, 168, 172, 179, 193, 195, 215, 227, 233, 250, 268, 280, 313, 329, 362, 400, 410, 426, 466, 480, 530, 562, 599, 610, 622, 677, 678, 684, 696, 706, 718, 728, 750, 776, 803, 808, 854, 865, 868, 881, 890, 906, 936, 938, 955, 995, 1000, 1032, 1040, 1044, 1070, 1074, 1077, 1114, 1118, 1144, 1151, 1165, 1180, 1182, 1215, 1226, 1239, 1247, 1278, 1284, 1286, 1292, 1294, 1308, 1316, 1332, 1341, 1342, 1361, 1384, 1394, 1395, 1408, 1419, 1423, 1440, 1450, 1457, 1459, 1462, 1464, 1469, 1474, 1480, 1496, 1502, 1514, 1687, 3001, 3014, 3024, 3024, 3026, 3030, 3037, 3054, 3059, 3062, 3065, 3075, 3080, 3102, 3104, 3106, 3108, 3111, 3114, 3115, 3127, 3128, 3146, 3157, 3240
Zero-point energy: 994.3 kJ/mol
Entropy at 298.15 K (vibrations below 60 cm^-1 counted as 60): 654.5 J/(mol K)
Rotational constants (GHz): 0.510, 0.173, 0.147